Calculated positions (Å), relaxed molecules. Atoms in the order of the SMILES, hydrogens last

C=C(CO/C=C/P(C)C)[Si](C)(C)C

atom x y z
C1 0.589 2.284 0.443
C2 -0.402 1.421 0.698
C3 -0.372 0.649 1.994
O4 -0.837 -0.695 1.863
C5 0.004 -1.581 1.286
C6 1.222 -1.363 0.773
P7 2.112 -2.747 0.032
C8 3.769 -2.494 0.786
C9 2.462 -2.026 -1.624
Si10 -1.883 1.239 -0.448
C11 -1.869 2.660 -1.660
C12 -1.808 -0.367 -1.395
C13 -3.430 1.289 0.597
H14 0.583 2.920 -0.433
H15 1.440 2.390 1.109
H16 0.627 0.649 2.438
H17 -1.067 1.098 2.703
H18 -0.440 -2.568 1.275
H19 1.657 -0.371 0.756
H20 4.106 -1.461 0.686
H21 3.732 -2.755 1.843
H22 4.492 -3.148 0.299
H23 2.888 -1.024 -1.549
H24 3.162 -2.668 -2.160
H25 1.537 -1.977 -2.198
H26 -1.886 3.624 -1.152
H27 -2.748 2.605 -2.305
H28 -0.989 2.632 -2.304
H29 -1.910 -1.227 -0.734
H30 -0.864 -0.467 -1.930
H31 -2.617 -0.406 -2.127
H32 -4.321 1.176 -0.024
H33 -3.426 0.477 1.326
H34 -3.516 2.232 1.138

Double bonds: C1=C2, C5=C6

C5=C6 E: O4 and P7 on opposite sides

Nc1ccc(CC(=O)/N=C\c2ccccc2)cc1

atom x y z
N1 -0.795 3.169 -1.349
C2 -0.110 1.951 -1.409
C3 0.955 1.692 -0.545
C4 1.575 0.452 -0.545
C5 1.156 -0.566 -1.402
C6 1.769 -1.938 -1.312
C7 1.165 -2.759 -0.180
O8 1.829 -3.296 0.677
N9 -0.213 -2.948 -0.312
C10 -1.109 -2.216 0.216
C11 -0.938 -1.071 1.130
C12 0.053 -1.038 2.116
C13 0.174 0.080 2.933
C14 -0.676 1.169 2.766
C15 -1.668 1.135 1.793
C16 -1.810 0.009 0.991
C17 0.104 -0.296 -2.274
C18 -0.523 0.944 -2.283
H19 -1.254 3.424 -2.209
H20 -0.241 3.931 -0.998
H21 1.283 2.460 0.144
H22 2.387 0.265 0.146
H23 1.604 -2.486 -2.240
H24 2.839 -1.890 -1.121
H25 -2.138 -2.446 -0.059
H26 0.709 -1.885 2.248
H27 0.932 0.097 3.702
H28 -0.571 2.038 3.400
H29 -2.327 1.981 1.655
H30 -2.583 -0.023 0.233
H31 -0.237 -1.068 -2.951
H32 -1.343 1.130 -2.964

Double bonds: C7=O8, N9=C10
Aromatic bonds: C2:C3, C2:C18, C3:C4, C4:C5, C5:C17, C11:C12, C11:C16, C12:C13, C13:C14, C14:C15, C15:C16, C17:C18

N9=C10 Z: C7 and C11 on the same side

CN(C)COCOC[C@@H]1CO1

atom x y z
C1 1.243 -2.564 -1.909
N2 0.112 -1.919 -1.264
C3 -0.884 -2.895 -0.861
C4 0.538 -1.129 -0.136
O5 1.250 0.021 -0.550
C6 0.435 0.954 -1.211
O7 -0.539 1.506 -0.371
C8 0.013 2.290 0.671
C9 -1.088 2.648 1.610
C10 -0.802 2.914 3.016
O11 -1.393 1.678 2.613
H12 1.720 -3.308 -1.253
H13 0.909 -3.066 -2.815
H14 1.984 -1.814 -2.176
H15 -0.489 -3.628 -0.140
H16 -1.734 -2.388 -0.408
H17 -1.231 -3.439 -1.737
H18 -0.343 -0.843 0.440
H19 1.238 -1.670 0.515
H20 1.120 1.724 -1.574
H21 -0.108 0.484 -2.027
H22 0.781 1.731 1.209
H23 0.464 3.198 0.250
H24 -1.963 3.105 1.160
H25 0.218 2.837 3.372
H26 -1.454 3.573 3.577

O=C/C=C\c1cccc(C2CCC2)c1

atom x y z
O1 3.021 -3.074 0.972
C2 2.721 -1.977 0.547
C3 3.365 -1.378 -0.628
C4 2.976 -0.235 -1.224
C5 1.771 0.552 -0.928
C6 1.849 1.947 -0.944
C7 0.730 2.713 -0.646
C8 -0.482 2.097 -0.353
C9 -0.591 0.705 -0.365
C10 -1.909 0.049 -0.088
C11 -1.958 -1.393 0.466
C12 -3.183 -0.972 1.308
C13 -2.730 0.495 1.149
C14 0.540 -0.052 -0.656
H15 1.968 -1.363 1.065
H16 4.251 -1.893 -0.975
H17 3.611 0.162 -2.008
H18 2.793 2.426 -1.168
H19 0.801 3.791 -0.644
H20 -1.351 2.698 -0.122
H21 -2.545 0.113 -0.975
H22 -2.073 -2.212 -0.240
H23 -1.097 -1.589 1.106
H24 -4.112 -1.157 0.772
H25 -3.267 -1.371 2.315
H26 -3.491 1.259 1.011
H27 -2.062 0.793 1.958
H28 0.457 -1.131 -0.701

Double bonds: O1=C2, C3=C4
Aromatic bonds: C5:C6, C5:C14, C6:C7, C7:C8, C8:C9, C9:C14

C3=C4 Z: C2 and C5 on the same side

CC(=O)/C(CS)=N\O

atom x y z
C1 0.135 -0.004 -1.897
C2 0.675 0.582 -0.627
O3 1.441 1.539 -0.654
C4 0.294 -0.040 0.669
C5 -0.713 -1.147 0.731
S6 -2.420 -0.548 0.509
N7 0.757 0.320 1.825
O8 1.636 1.346 1.889
H9 0.505 -1.024 -2.018
H10 0.466 0.603 -2.733
H11 -0.952 -0.044 -1.862
H12 -0.565 -1.878 -0.061
H13 -0.624 -1.649 1.689
H14 -2.408 0.267 1.570
H15 1.773 1.676 0.973

Double bonds: C2=O3, C4=N7

C4=N7 E: C5 and O8 on opposite sides

CC(=O)NCOC(=O)/C=C/P(C)C

atom x y z
C1 0.613 1.006 4.477
C2 1.104 1.791 3.287
O3 2.266 2.116 3.155
N4 0.142 2.114 2.366
C5 0.476 2.731 1.131
O6 0.708 1.777 0.076
C7 -0.396 1.119 -0.320
O8 -1.485 1.289 0.181
C9 -0.089 0.179 -1.415
C10 -1.058 -0.577 -1.946
P11 -0.906 -1.694 -3.352
C12 0.886 -2.070 -3.321
C13 -1.579 -3.217 -2.574
H14 1.097 1.391 5.369
H15 -0.467 1.047 4.595
H16 0.915 -0.033 4.350
H17 -0.784 1.736 2.456
H18 1.419 3.251 1.247
H19 -0.323 3.395 0.819
H20 0.940 0.141 -1.745
H21 -2.059 -0.447 -1.541
H22 1.456 -1.215 -3.679
H23 1.073 -2.900 -4.002
H24 1.229 -2.341 -2.322
H25 -2.638 -3.077 -2.361
H26 -1.058 -3.471 -1.651
H27 -1.485 -4.041 -3.280

Double bonds: C2=O3, C7=O8, C9=C10

C9=C10 E: C7 and P11 on opposite sides